**Tree of single atoms of Ca and F, Ca8F4, computed**

Start (Å):
Ca 0.07 0.01 -0.08
Ca -0.06 2.21 0.08
Ca -0.03 4.47 0.09
Ca -0.07 6.64 0.04
Ca -0.04 8.92 0.14
Ca -0.05 11.19 0.13
F -4.70 4.74 0.04
F -2.45 4.16 0.03
F 2.42 4.00 0.04
F 4.76 4.84 0.07
Ca -3.16 8.70 0.05
Ca 3.08 8.66 -0.02

Relaxed: Ca8F4
Energy released: 2735 kJ/mol, ±2%

Relaxed positions (Å):
Ca 0.14 -4.24 -0.23
Ca -0.03 -0.42 0.02
Ca -0.01 2.96 0.07
Ca -0.06 6.75 0.01
Ca -0.02 10.77 0.25
Ca -0.05 14.75 0.19
F -5.40 8.89 0.08
F -1.35 1.28 0.04
F 1.31 1.26 0.06
F 5.33 8.81 -0.02
Ca -3.43 8.89 0.10
Ca 3.35 8.84 0.04

Heated to 2200 K, 1.5 ps at each temperature: Ca4F3, Ca2F and 2 Ca